**Geometry (calculated, isolated molecules, Å, at the energy minimum)**

**FC(F)C1([C@@H](S)CCc2ccccc2)CCOCC1, C15H20F2OS**

39
FC(F)C1([C@@H](S)CCc2ccccc2)CCOCC1
C -0.46 2.74 -0.24
H -0.61 1.12 -4.61
C -0.59 1.90 -2.61
H 1.52 -2.61 2.51
H 2.65 -2.40 1.16
C 0.18 2.27 -1.51
C 1.60 -2.37 1.44
H 3.24 1.54 -2.80
O 0.95 -3.35 0.67
C -0.87 -0.70 2.80
C 1.05 -0.98 1.16
S -2.79 0.60 0.54
H 0.02 3.66 0.10
H -0.71 0.14 -0.52
C -0.97 0.36 0.52
H -0.82 2.11 1.79
C -0.41 -3.43 1.06
H -0.85 -4.24 0.47
H -2.18 -2.21 1.12
H -1.51 2.98 -0.43
H 1.56 -0.26 1.80
C -0.48 -0.87 1.34
H 2.19 2.42 -0.75
H -0.48 -3.69 2.11
H -1.19 -2.02 -0.32
C 2.17 1.64 -2.75
H -3.12 -0.44 -0.23
H 1.29 -0.72 0.13
C -1.15 -2.13 0.76
C 0.00 1.40 -3.77
F -0.18 0.31 3.38
C -0.36 1.71 0.89
H 0.70 1.56 1.12
H -1.94 -0.49 2.91
F -0.59 -1.82 3.52
C 1.57 2.13 -1.60
C 1.39 1.27 -3.84
H 1.85 0.88 -4.74
H -1.67 2.00 -2.56

Rotational constants (GHz): 0.503, 0.233, 0.203

**FC(F)C1(CC2[C@@H]3CCC[C@H]3C[C@@H]3CCC[C@@H]23)CCCC1, C19H30F2**

51
FC(F)C1(CC2[C@@H]3CCC[C@H]3C[C@@H]3CCC[C@@H]23)CCCC1
H -0.49 -0.36 2.45
C 1.63 -0.53 2.79
H -2.39 -0.22 -4.36
H 4.07 2.70 0.63
C -3.46 -0.15 -2.49
H 2.61 1.97 3.12
C 2.06 2.06 0.05
C 2.28 0.37 1.72
C -0.69 -2.37 0.49
F -0.67 3.06 -1.90
C -0.40 1.84 -2.45
H -0.24 -0.52 -3.31
H 0.65 -2.89 3.48
C -2.42 -0.77 -3.42
H 0.66 1.64 -2.32
C 0.31 -1.10 2.27
C 3.08 2.59 1.08
H -1.77 -0.01 0.06
H -1.01 -2.33 3.50
H -4.42 0.02 -2.97
H 2.79 3.57 1.45
C -0.47 -3.35 1.65
H -2.88 1.89 -2.84
H -2.60 -1.82 -3.64
H -3.62 -0.80 -1.63
H -3.20 1.57 -1.14
H 4.11 1.27 2.53
H 1.34 -1.81 0.56
H 2.92 -0.25 1.08
H -1.33 -4.00 1.83
H 2.30 -1.35 3.04
C 0.41 0.03 -0.01
F -0.63 1.97 -3.79
C -0.14 -2.45 2.86
C 3.10 1.55 2.23
H -0.60 -2.86 -0.48
C 1.23 1.03 0.82
H 0.96 -0.15 -0.95
C -1.11 -0.55 -2.65
C 0.38 -1.32 0.75
H 1.47 0.04 3.71
H 0.54 1.57 1.49
H 0.38 -3.99 1.42
H 1.46 2.85 -0.38
C -2.78 1.15 -2.05
C -0.97 0.61 -0.36
H -0.95 -1.37 -1.95
H 2.58 1.55 -0.76
H -1.08 1.60 0.10
H -1.69 -1.94 0.56
C -1.29 0.77 -1.86

Rotational constants (GHz): 0.408, 0.241, 0.166